Conformers (computed, gas phase, atoms numbered as in the SMILES, hydrogens last, ±0.4 kJ/mol):

**C[C@]1(C#N)CNCS1**

conformer: shape, energy above the lowest (kJ/mol)
1: differs in other angles, 0.00
2: differs in other angles, 3.88
3: differs in other angles, 17.02

**C[C@]1(C#N)Cc2nc3c(nc2[C@H]1Cl)CCCCN3**

1: differs in other angles, 0.00
2: differs in other angles, 4.98
3: differs in other angles, 6.01
4: differs in other angles, 10.67

**C[C@]1(C#N)Cc2nc3c(nc2[C@@H]1Cl)CCCCN3**

1: differs in other angles, 0.00
2: differs in other angles, 0.99
3: differs in other angles, 5.06